**Conformers, calculated (isolated molecules, atoms numbered as in the SMILES, hydrogens last, machine-learned potential, ±0.4 kJ/mol)**

CC(=O)C[C@@H]1CC[C@@H](c2ccc(Cl)cc2)C1=O:

conformer	shape	energy above the lowest (kJ/mol)
1	C1-C2-C4-C5 177°; C2-C4-C5-C6 66°; C7-C8-C9-C10 -179°	0.00
2	C1-C2-C4-C5 173°; C2-C4-C5-C6 -72°; C7-C8-C9-C10 -1°	3.79
3	C1-C2-C4-C5 172°; C2-C4-C5-C6 -73°; C7-C8-C9-C10 68°	3.98
4	C1-C2-C4-C5 -142°; C2-C4-C5-C6 -169°; C7-C8-C9-C10 74°	6.23
5	C1-C2-C4-C5 179°; C2-C4-C5-C6 62°; C7-C8-C9-C10 10°	6.31

CC(=O)C[C@@H]1CC[C@H](c2ccc(Cl)cc2)C1=O:

conformer	shape	energy above the lowest (kJ/mol)
1	C1-C2-C4-C5 -178°; C2-C4-C5-C6 62°; C7-C8-C9-C10 113°	0.00
2	C1-C2-C4-C5 178°; C2-C4-C5-C6 -73°; C7-C8-C9-C10 -7°	3.41
3	C1-C2-C4-C5 172°; C2-C4-C5-C6 -73°; C7-C8-C9-C10 -2°	3.44
4	C1-C2-C4-C5 175°; C2-C4-C5-C6 -75°; C7-C8-C9-C10 -179°	7.26
5	C1-C2-C4-C5 176°; C2-C4-C5-C6 -74°; C7-C8-C9-C10 -95°	7.40

CC(=O)C[C@@H]1CC[C@@H](c2ccc(N)cc2)C1=O:

conformer	shape	energy above the lowest (kJ/mol)
1	C1-C2-C4-C5 179°; C2-C4-C5-C6 66°; C7-C8-C9-C10 71°; C11-C12-N13-H31 -156°	0.00
2	C1-C2-C4-C5 -177°; C2-C4-C5-C6 64°; C7-C8-C9-C10 0°; C11-C12-N13-H31 -27°	0.00
3	C1-C2-C4-C5 179°; C2-C4-C5-C6 66°; C7-C8-C9-C10 0°; C11-C12-N13-H31 -27°	0.08
4	C1-C2-C4-C5 172°; C2-C4-C5-C6 -73°; C7-C8-C9-C10 66°; C11-C12-N13-H31 28°	1.71
5	C1-C2-C4-C5 179°; C2-C4-C5-C6 -73°; C7-C8-C9-C10 -178°; C11-C12-N13-H31 27°	3.01

CC(=O)N[C@@H]1CC[C@H](Br)C1=O:

conformer	shape	energy above the lowest (kJ/mol)
1	C1-C2-N4-C5 -172°; C2-N4-C5-C6 -77°	0.00
2	C1-C2-N4-C5 -172°; C2-N4-C5-C6 -75°	10.85
3	C1-C2-N4-C5 172°; C2-N4-C5-C6 67°	11.24
4	C1-C2-N4-C5 15°; C2-N4-C5-C6 -159°	18.34

CC(=O)N[C@@H]1CC[C@@H](C(C)=O)C1=O:

conformer	shape	energy above the lowest (kJ/mol)
1	C1-C2-N4-C5 -173°; C2-N4-C5-C6 -76°; C7-C8-C9-C10 -165°	0.00
2	C1-C2-N4-C5 -174°; C2-N4-C5-C6 -75°; C7-C8-C9-C10 -166°	0.08
3	C1-C2-N4-C5 174°; C2-N4-C5-C6 72°; C7-C8-C9-C10 -166°	0.86
4	C1-C2-N4-C5 176°; C2-N4-C5-C6 71°; C7-C8-C9-C10 -166°	1.13

CC(=O)N[C@@H]1CC[C@@H](N(C)C)C1=O:

conformer	shape	energy above the lowest (kJ/mol)
1	C1-C2-N4-C5 -173°; C2-N4-C5-C6 -76°; C7-C8-N9-C10 -178°	0.00
2	C1-C2-N4-C5 -170°; C2-N4-C5-C6 -78°; C7-C8-N9-C10 -160°	1.36
3	C1-C2-N4-C5 173°; C2-N4-C5-C6 72°; C7-C8-N9-C10 74°	4.16
4	C1-C2-N4-C5 175°; C2-N4-C5-C6 71°; C7-C8-N9-C10 -51°	4.92
5	C1-C2-N4-C5 -172°; C2-N4-C5-C6 -76°; C7-C8-N9-C10 -64°	5.73